Distorted molecules, calculated positions (Å), relaxed positions (Å), forces (meV/Å, ±9) and work on the way back, half of force times distance (meV). Atoms in the order of the SMILES, hydrogens last

CN(C)CN(C=O)CB(O)O

24
positions, relaxed positions, forces, work
C -0.738 1.019 1.728 -0.738 1.019 1.728 83 -60 -57 0
N 0.124 -0.049 1.225 0.124 -0.049 1.225 56 65 18 0
C 0.938 -0.594 2.305 0.938 -0.594 2.305 -29 23 -68 0
C 0.995 0.436 0.151 0.995 0.436 0.151 -58 -46 138 0
N 0.270 0.719 -1.061 0.270 0.719 -1.061 -11 29 -39 0
C 0.007 2.015 -1.380 0.007 2.015 -1.380 33 -2 65 0
O 0.231 2.971 -0.663 0.231 2.971 -0.663 -13 -18 -35 0
C 0.039 -0.349 -2.032 0.039 -0.349 -2.032 -12 0 83 0
B -0.834 -1.596 -1.563 -0.834 -1.596 -1.563 12 -31 -325 0
O -1.221 -2.424 -2.579 -1.221 -2.424 -2.579 6 40 108 0
O -1.176 -1.875 -0.292 -1.176 -1.875 -0.292 -2714 -4537 -4705 0
H -0.154 1.834 2.168 -0.154 1.834 2.168 -4 38 19 0
H -1.332 1.427 0.915 -1.332 1.427 0.915 -2 -2 11 0
H -1.406 0.606 2.481 -1.406 0.606 2.481 -13 1 15 0
H 1.610 0.159 2.732 1.610 0.159 2.732 35 15 37 0
H 1.534 -1.426 1.932 1.534 -1.426 1.932 1 10 9 0
H 0.286 -0.962 3.094 0.286 -0.962 3.094 -1 1 1 0
H 1.726 -0.347 -0.056 1.726 -0.347 -0.056 13 -1 -7 0
H 1.515 1.351 0.452 1.515 1.351 0.452 28 28 -24 0
H -0.452 2.115 -2.372 -0.452 2.115 -2.372 -20 8 -36 0
H 1.002 -0.715 -2.406 1.002 -0.715 -2.406 5 -9 -1 0
H -0.457 0.094 -2.898 -0.457 0.094 -2.898 -12 -10 -2 0
H -1.719 -3.173 -2.244 -1.719 -3.173 -2.244 -5 -15 -11 0
H -0.837 -1.314 0.283 -0.790 -1.237 0.362 2626 4472 4805 424

Sum of the work: 424 meV. Energy above the relaxed shape: 359 meV

CS[C@@H](O)/C=C\C(=O)Cc1ccccc1

29
positions, relaxed positions, forces, work
C -2.581 3.660 3.082 -2.628 3.655 3.072 -4654 -10036 -3092 150
S -1.547 2.113 2.977 -1.693 2.115 3.035 -1126 1510 -114 80
C -2.094 1.662 1.318 -2.130 1.606 1.329 3003 -629 -1171 -43
O -1.665 2.403 0.166 -1.703 2.488 0.347 1033 337 1948 171
C -1.659 0.258 1.226 -1.657 0.184 1.219 -7958 -835 3633 10
C -0.622 -0.330 0.962 -0.463 -0.304 0.847 8339 6753 -3697 963
C 0.687 0.533 0.320 0.759 0.435 0.459 -1532 -13941 3700 885
O 0.622 1.635 0.281 0.825 1.645 0.319 2280 10322 -1353 257
C 1.926 -0.511 0.204 1.982 -0.427 0.223 2850 3574 660 236
C 1.779 -1.446 -0.935 1.777 -1.307 -0.987 -577 13169 -1944 966
C 1.518 -0.887 -2.244 1.617 -0.726 -2.246 1927 13543 13513 1172
C 1.419 -1.433 -3.254 1.407 -1.518 -3.367 -3187 -12739 -19607 1668
C 1.297 -2.974 -3.273 1.352 -2.903 -3.243 1060 965 1631 88
C 1.436 -3.461 -1.955 1.509 -3.490 -1.993 41 -5742 -5406 187
C 1.865 -2.640 -0.993 1.717 -2.693 -0.871 -438 -11599 8483 857
H -3.707 3.531 3.035 -3.698 3.461 3.073 900 -1017 1019 59
H -2.373 4.114 3.823 -2.356 4.174 3.987 2979 6182 9173 963
H -2.576 4.069 2.242 -2.356 4.265 2.214 1700 4247 -7017 701
H -3.074 1.372 1.365 -3.219 1.606 1.281 -3274 1517 -350 430
H -0.605 2.405 0.273 -0.732 2.413 0.300 -3454 21 -416 214
H -2.472 -0.578 1.628 -2.397 -0.544 1.533 1425 2423 -875 136
H -0.493 -1.231 0.838 -0.345 -1.380 0.861 1054 -9123 -595 751
H 2.905 0.312 0.057 2.831 0.239 0.086 -2465 -2490 116 184
H 2.182 -1.053 1.192 2.156 -1.047 1.104 -985 941 -1413 78
H 1.504 0.271 -2.506 1.657 0.352 -2.343 110 -1792 1822 84
H 1.222 -1.053 -4.394 1.287 -1.056 -4.337 690 -170 3201 114
H 1.294 -3.645 -4.193 1.190 -3.520 -4.115 -429 1244 1421 155
H 1.454 -4.660 -1.784 1.469 -4.565 -1.889 -190 3091 -328 163
H 1.803 -3.076 0.174 1.842 -3.154 0.101 876 275 -2943 114

Sum of the work: 11795 meV. Energy above the relaxed shape: 11468 meV

O=C[C@@H](/C=C\OC(F)(F)F)OC(F)(F)F

19
positions, relaxed positions, forces, work
O 0.632 -2.354 2.372 0.697 -2.394 2.139 -462 310 -547 43
C 1.170 -1.333 2.031 1.171 -1.298 2.006 -6473 -1012 -1825 2
C 0.514 -0.193 1.013 0.593 -0.252 1.063 -1143 223 11223 229
C -0.764 -0.419 0.689 -0.847 -0.482 0.764 -10581 -1751 -2275 409
C -1.525 -0.658 -0.492 -1.333 -0.588 -0.465 15534 2456 4392 1637
O -0.628 -0.538 -1.644 -0.491 -0.487 -1.555 7094 2470 23027 1574
C -1.076 -0.612 -2.619 -1.091 -0.528 -2.766 -10286 -346 -23027 1755
F -0.247 -0.406 -3.584 -0.155 -0.403 -3.681 2378 309 -2006 207
F -2.106 0.466 -3.060 -1.978 0.454 -2.916 877 -2121 1946 209
F -1.627 -1.797 -2.891 -1.738 -1.675 -2.962 -1777 -738 -209 61
O 0.630 1.074 1.859 0.796 1.004 1.743 2405 -1377 -5996 596
C 1.174 1.975 0.847 1.156 2.034 0.958 83 2153 4817 330
F 1.306 3.037 1.888 1.264 3.108 1.715 245 -1059 -4194 320
F 0.222 2.221 -0.113 0.270 2.279 -0.008 3080 -192 1771 161
F 2.537 1.775 0.286 2.331 1.821 0.356 -4963 265 1614 574
H 2.052 -1.171 2.396 2.072 -0.970 2.550 5621 1891 1727 379
H 1.091 -0.385 0.345 1.191 -0.272 0.150 7461 -292 -8435 1179
H -1.502 -0.403 1.536 -1.531 -0.586 1.592 863 -111 -577 -19
H -2.427 -0.743 -0.550 -2.374 -0.764 -0.685 -9953 -1076 -1425 -156

Sum of the work: 9489 meV. Energy above the relaxed shape: 8832 meV

C[Si](C)(C)CC(=O)OO[N+](=O)[O-]

23
positions, relaxed positions, forces, work
C -1.139 0.529 1.517 -1.188 0.509 1.531 -2772 -760 768 81
Si 0.260 -0.478 0.961 0.276 -0.482 0.955 1323 -58 581 9
C 1.347 -1.024 2.402 1.333 -1.030 2.389 -1734 -1297 729 11
C -0.266 -1.924 -0.032 -0.252 -1.941 -0.071 -355 -149 -1582 30
C 1.415 0.633 -0.049 1.385 0.651 -0.106 -1019 -423 -2261 76
C 0.582 1.332 -1.167 0.616 1.391 -1.132 2365 164 2112 82
O 0.100 2.405 -1.082 0.056 2.438 -1.045 -1094 1067 214 46
O 0.609 0.634 -2.340 0.569 0.607 -2.299 309 -754 -477 -6
O -0.097 1.359 -3.316 -0.147 1.273 -3.305 -859 -1183 908 77
N -1.576 1.032 -3.018 -1.598 1.094 -3.062 -1322 4910 -5960 298
O -1.929 0.377 -2.152 -1.915 0.449 -2.114 101 -1999 2511 -24
O -2.220 1.683 -3.885 -2.218 1.652 -3.909 1549 -1868 2244 4
H -1.864 0.809 0.727 -1.793 0.839 0.686 790 278 48 31
H -0.871 1.397 2.119 -0.873 1.396 2.081 -115 -61 -76 2
H -1.853 -0.150 2.120 -1.822 -0.089 2.188 1293 915 -335 37
H 2.199 -1.583 2.023 2.234 -1.541 2.046 68 -111 158 1
H 1.680 -0.210 3.013 1.640 -0.181 3.002 352 623 165 1
H 0.737 -1.680 3.135 0.784 -1.720 3.030 994 733 -1247 74
H 0.605 -2.464 -0.408 0.609 -2.504 -0.434 102 -117 251 -1
H -0.771 -1.593 -0.984 -0.836 -1.623 -0.934 143 -299 1072 27
H -0.899 -2.630 0.511 -0.868 -2.619 0.522 -8 154 -121 0
H 1.885 1.369 0.608 1.846 1.388 0.551 -108 16 -427 14
H 2.138 0.021 -0.622 2.161 0.044 -0.572 -1 222 727 21

Sum of the work: 890 meV. Energy above the relaxed shape: 914 meV

C#CC/C=C/N(C)COC(F)(F)F

23
positions, relaxed positions, forces, work
C -2.305 2.964 -1.513 -2.263 2.965 -1.464 493 1661 712 29
C -2.225 1.789 -1.801 -2.211 1.817 -1.827 247 225 82 4
C -2.081 0.379 -2.239 -2.133 0.423 -2.255 -3520 2186 -546 144
C -0.990 -0.342 -1.684 -0.990 -0.352 -1.650 278 -1558 -57 7
C -0.142 0.147 -0.843 -0.097 0.185 -0.815 2365 3070 2808 151
N 0.998 -0.437 -0.282 1.019 -0.460 -0.281 -294 -2395 -2031 23
C 1.122 -1.883 -0.494 1.151 -1.883 -0.515 2555 1471 1180 25
C 1.472 0.001 0.890 1.482 0.018 0.953 -433 2107 2327 89
O 0.552 -0.470 1.998 0.599 -0.459 2.027 1483 -537 1448 53
C 1.034 -0.295 3.256 1.007 -0.172 3.261 -3387 5034 -763 353
F 1.202 1.173 3.469 1.170 1.144 3.460 -250 -2137 -550 37
F 2.154 -0.737 3.619 2.187 -0.742 3.559 2375 -1833 -57 45
F 0.104 -0.616 4.136 0.112 -0.612 4.126 70 -537 -241 0
H -2.214 4.045 -1.176 -2.320 3.977 -1.151 -404 -2254 -756 89
H -2.068 0.453 -3.308 -2.057 0.398 -3.345 412 -225 -834 24
H -3.096 -0.066 -2.077 -3.076 -0.071 -2.009 842 -151 244 17
H -0.884 -1.353 -1.942 -0.925 -1.390 -1.942 -34 -1202 -545 23
H -0.171 1.196 -0.464 -0.188 1.222 -0.520 -519 -758 -657 13
H 1.240 -2.018 -1.505 1.203 -2.071 -1.585 -131 -590 -2497 118
H 0.297 -2.380 -0.117 0.313 -2.447 -0.096 -1573 -1225 789 37
H 2.081 -2.267 -0.071 2.073 -2.230 -0.055 -909 423 105 12
H 2.467 -0.279 1.150 2.480 -0.360 1.160 636 -849 -78 38
H 1.462 1.087 0.964 1.465 1.105 0.969 -303 76 -86 0

Sum of the work: 1331 meV. Energy above the relaxed shape: 1335 meV